Electron affinities of radicals (calculated, gas phase, 298.15 K, from a machine-learned potential, ±3 kJ/mol)

radical: anion | electron affinity (kJ/mol)
CP(C)C1SC1S(=O)(=O)Nc1n[nH]c(N[NH])c1OC(F)(F)F: CP(C)C1SC1S(=O)(=O)Nc1n[nH]c(N[NH-])c1OC(F)(F)F | 162
COc1ccc([C]2CCC2=O)cc1: COc1ccc([C-]2CCC2=O)cc1 | 182
COc1ccc(C2C[CH]C2=O)cc1: COc1ccc(C2C[CH-]C2=O)cc1 | 196
CP(C)C1SC1S(=O)(=O)Nc1n[nH]c([N]N)c1OC(F)(F)F: CP(C)C1SC1S(=O)(=O)Nc1n[nH]c([N-]N)c1OC(F)(F)F | 226
CP(C)C1S[C]1S(=O)(=O)Nc1n[nH]c(NN)c1OC(F)(F)F: CP(C)C1S[C-]1S(=O)(=O)Nc1n[nH]c(NN)c1OC(F)(F)F | 242
CP(C)C1SC1S(=O)(=O)[N]c1n[nH]c(NN)c1OC(F)(F)F: CP(C)C1SC1S(=O)(=O)[N-]c1n[nH]c(NN)c1OC(F)(F)F | 327
CP(C)C1SC1S(=O)(=O)NC1=N[N]C(NN)=C1OC(F)(F)F: CP(C)C1SC1S(=O)(=O)Nc1n[n-]c(NN)c1OC(F)(F)F | 340